## Reaction energies (computed, gas phase, 298.15 K, ±0.7 kcal/mol)

reaction: type | heat of reaction (kcal/mol) | Gibbs energy of reaction (kcal/mol) | log10 K
O=CCCc1cccc(Cl)c1 + C (methane) → CCC=O (propanal) + Cc1cccc(Cl)c1: exchange of groups with methane | 2.4 | -0.8 | 0.6